Computed bond lengths and angles (gas phase, atoms numbered as in the SMILES, hydrogens last)

O=S(=O)(Nc1nn[nH]n1)[C@H]1CSC[C@@H]2OCN[C@@H]12:

bond	length (Å)
O1=S2	1.427
S2=O3	1.423
S2-N4	1.657
N4-C5	1.394
C5:N6	1.355
N6:N7	1.309
N7:N8	1.317
N8:N9	1.321
S2-C10	1.788
C10-C11	1.540
C11-S12	1.813
S12-C13	1.830
C13-C14	1.509
C14-O15	1.417
O15-C16	1.419
C16-N17	1.469
N17-C18	1.480
N9:C5	1.325
C18-C10	1.537
C18-C14	1.530
N4-H19	1.028
N8-H20	1.006
C10-H21	1.091
C11-H22	1.089
C11-H23	1.087
C13-H24	1.089
C13-H25	1.087
C14-H26	1.095
C16-H27	1.085
C16-H28	1.092
N17-H29	1.011
C18-H30	1.091

angle	value (degrees)
O1-S2-O3	121.7
O1-S2-N4	105.7
O1-S2-C10	108.0
O3-S2-N4	108.1
O3-S2-C10	107.7
N4-S2-C10	104.3
S2-N4-C5	117.3
N4-C5-N6	122.9
N4-C5-N9	124.2
N6-C5-N9	112.9
C5-N6-N7	105.9
N6-N7-N8	105.4
N7-N8-N9	115.5
N8-N9-C5	100.3

O=S(=O)(Nc1nn[nH]n1)c1ccccc1:

bond	length (Å)
O1=S2	1.419
S2=O3	1.424
S2-N4	1.657
N4-C5	1.378
C5:N6	1.353
N6:N7	1.310
N7:N8	1.311
N8:N9	1.331
S2-C10	1.757
C10:C11	1.393
C11:C12	1.388
C12:C13	1.392
C13:C14	1.391
C14:C15	1.390
N9:C5	1.323
C15:C10	1.391
N4-H16	1.009
N8-H17	1.005
C11-H18	1.080
C12-H19	1.080
C13-H20	1.081
C14-H21	1.080
C15-H22	1.080

angle	value (degrees)
O1-S2-O3	122.7
O1-S2-N4	107.6
O1-S2-C10	108.2
O3-S2-N4	103.1
O3-S2-C10	108.9
N4-S2-C10	104.9
S2-N4-C5	125.1
N4-C5-N6	120.7
N4-C5-N9	125.8
N6-C5-N9	113.5
C5-N6-N7	105.5
N6-N7-N8	105.8
N7-N8-N9	115.3
N8-N9-C5	99.8